Conformers of COC(=O)[C@H]1CO[C@@H](C(C)C)C1 (calculated, isolated molecules, atoms numbered as in the SMILES, hydrogens last, from a machine-learned potential, ±0.1 kcal/mol)

conformer	shape	relative energy (kcal/mol)
1	C1-O2-C3-O4 1°; O2-C3-C5-C6 114°; O7-C8-C9-C10 -57°	0.00
2	C1-O2-C3-O4 0°; O2-C3-C5-C6 62°; O7-C8-C9-C10 55°	0.02
3	C1-O2-C3-O4 -1°; O2-C3-C5-C6 158°; O7-C8-C9-C10 176°	0.06
4	C1-O2-C3-O4 1°; O2-C3-C5-C6 94°; O7-C8-C9-C10 -178°	0.54
5	C1-O2-C3-O4 0°; O2-C3-C5-C6 -61°; O7-C8-C9-C10 -58°	0.87